## Computed conformers (isolated molecules, atoms numbered as in the SMILES, hydrogens last, ±0.1 kcal/mol)

### C1CC(O[C@@H]2CS[C@@H]3CCCS[C@H]3C2)C1

| conformer | shape | relative energy (kcal/mol) |
| --- | --- | --- |
| 1 | C2-C3-O4-C5 167°; C3-O4-C5-C6 -170° | 0.00 |
| 2 | C2-C3-O4-C5 -86°; C3-O4-C5-C6 -165° | 0.05 |
| 3 | C2-C3-O4-C5 -89°; C3-O4-C5-C6 -159° | 0.37 |
| 4 | C2-C3-O4-C5 -90°; C3-O4-C5-C6 -166° | 0.93 |
| 5 | C2-C3-O4-C5 -80°; C3-O4-C5-C6 -86° | 1.16 |

### C1CC(O[C@@H]2CS[C@H]3CCCS[C@@H]3C2)C1

| conformer | shape | relative energy (kcal/mol) |
| --- | --- | --- |
| 1 | C2-C3-O4-C5 84°; C3-O4-C5-C6 -81°; O4 on C5 equatorial; C9 on C8 equatorial; S12 on C13 equatorial; S7 on C8 equatorial; C14 on C13 equatorial | 0.00 |
| 2 | C2-C3-O4-C5 163°; C3-O4-C5-C6 -166°; O4 on C5 equatorial; C9 on C8 equatorial; S12 on C13 equatorial; S7 on C8 equatorial; C14 on C13 equatorial | 0.08 |
| 3 | C2-C3-O4-C5 -55°; C3-O4-C5-C6 -121°; O4 on C5 equatorial; C9 on C8 equatorial; S12 on C13 equatorial; S7 on C8 equatorial; C14 on C13 equatorial | 1.68 |
| 4 | C2-C3-O4-C5 92°; C3-O4-C5-C6 -71° | 5.46 |
| 5 | C2-C3-O4-C5 76°; C3-O4-C5-C6 -153° | 5.71 |